Effects of one substituent (calculated, isolated molecules, 298.15 K, ±2 kJ/mol)

**Bond dissociation enthalpy**

| substituent | molecule | product | bond dissociation enthalpy (kJ/mol) |
| --- | --- | --- | --- |
| carbamoyl | NC(=O)c1cccc(C(=O)O)c1 | NC(=O)c1[c]ccc(C(=O)O)c1 + [H] | 467.5 |
| cyclopropyl | O=C(O)c1cccc(C2CC2)c1 | O=C(O)c1cc[c]c(C2CC2)c1 + [H] | 470.1 |
| acetyl | CC(=O)c1cccc(C(=O)O)c1 | CC(=O)c1[c]ccc(C(=O)O)c1 + [H] | 471.0 |
| ethyl | CCc1cccc(C(=O)O)c1 | CCc1[c]ccc(C(=O)O)c1 + [H] | 471.2 |
| 4-pyridyl | O=C(O)c1cccc(-c2ccncc2)c1 | O=C(O)c1cc[c]c(-c2ccncc2)c1 + [H] | 471.8 |
| H | O=C(O)c1ccccc1 | O=C(O)c1cc[c]cc1 + [H] | 472.0 |
| aminomethyl | NCc1cccc(C(=O)O)c1 | NCc1[c]ccc(C(=O)O)c1 + [H] | 472.6 |
| chloromethyl | O=C(O)c1cccc(CCl)c1 | O=C(O)c1cc[c]c(CCl)c1 + [H] | 474.1 |
| acetamido | CC(=O)Nc1cccc(C(=O)O)c1 | CC(=O)Nc1[c]ccc(C(=O)O)c1 + [H] | 474.5 |
| acetoxy | CC(=O)Oc1cccc(C(=O)O)c1 | CC(=O)Oc1[c]ccc(C(=O)O)c1 + [H] | 475.8 |
| methoxycarbonyl | COC(=O)c1cccc(C(=O)O)c1 | COC(=O)c1[c]ccc(C(=O)O)c1 + [H] | 477.2 |
| ethynyl | C#Cc1cccc(C(=O)O)c1 | C#Cc1[c]ccc(C(=O)O)c1 + [H] | 477.6 |
| chloro | O=C(O)c1cccc(Cl)c1 | O=C(O)c1cc[c]c(Cl)c1 + [H] | 479.6 |
| methylsulfonyl | CS(=O)(=O)c1cccc(C(=O)O)c1 | CS(=O)(=O)c1[c]ccc(C(=O)O)c1 + [H] | 479.7 |
| nitro | O=C(O)c1cccc([N+](=O)[O-])c1 | O=C(O)c1cc[c]c([N+](=O)[O-])c1 + [H] | 484.4 |

| substituent | molecule | product | bond dissociation enthalpy (kJ/mol) |
| --- | --- | --- | --- |
| 2-furyl | CC(=O)OC(Cc1ccco1)C(=O)O | CC(=O)O[CH]C(=O)O + [CH2]c1ccco1 | 285.9 |
| 4-chlorophenyl | CC(=O)OC(Cc1ccc(Cl)cc1)C(=O)O | CC(=O)O[CH]C(=O)O + [CH2]c1ccc(Cl)cc1 | 299.7 |
| methoxycarbonyl | COC(=O)CC(OC(C)=O)C(=O)O | [CH2]C(=O)OC + CC(=O)O[CH]C(=O)O | 330.3 |
| dihydroxyboryl | CC(=O)OC(CB(O)O)C(=O)O | CC(=O)O[CH]C(=O)O + [CH2]B(O)O | 345.7 |
| 2-hydroxyethyl | CC(=O)OC(CCCO)C(=O)O | CC(=O)O[CH]C(=O)O + [CH2]CCO | 351.4 |
| H | CC(=O)OC(C)C(=O)O | CC(=O)O[CH]C(=O)O + [CH3] | 353.6 |

**Hydration of the carbonyl group with O**

| substituent | molecule | product | reaction enthalpy (kJ/mol) |
| --- | --- | --- | --- |
| oxiranyl | O=C(CF)C1CO1 | OC(O)(CF)C1CO1 | -44.2 |
| carboxy | O=C(O)C(=O)CF | O=C(O)C(O)(O)CF | -42.8 |
| aminomethyl | NCC(=O)CF | NCC(O)(O)CF | -42.7 |
| fluoromethyl | O=C(CF)CF | OC(O)(CF)CF | -41.5 |
| methoxymethyl | COCC(=O)CF | COCC(O)(O)CF | -41.4 |
| H | O=CCF | OC(O)CF | -39.2 |
| benzyl | O=C(CF)Cc1ccccc1 | OC(O)(CF)Cc1ccccc1 | -33.3 |
| hydroxymethyl | O=C(CO)CF | OCC(O)(O)CF | -32.3 |
| 2-hydroxyethyl | O=C(CF)CCO | OCCC(O)(O)CF | -31.6 |
| phenyl | O=C(CF)c1ccccc1 | OC(O)(CF)c1ccccc1 | -30.9 |
| ethynyl | C#CC(=O)CF | C#CC(O)(O)CF | -29.9 |
| ethyl | CCC(=O)CF | CCC(O)(O)CF | -27.0 |
| vinyl | C=CC(=O)CF | C=CC(O)(O)CF | -26.2 |